**Isomers (computed, isolated molecules, 298.15 K)**

C12H11NO2S (±0.011 eV)

| isomer | enthalpy above the lowest of these (eV) |
| --- | --- |
| C[S@](=O)CC(=O)/C=C/c1ccc(C#N)cc1 | 0.000 |
| C[S@](=O)CC(=O)/C=C\c1ccc(C#N)cc1 | 0.250 |

C14H19N5O2Si (±0.014 eV)

| isomer | enthalpy above the lowest of these (eV) |
| --- | --- |
| COC(=O)C[Si](C)(C)/C(=N\c1nnn[nH]1)c1cccc(C)c1 | 0.000 |
| COC(=O)C[Si](C)(C)/C(=N/c1nnn[nH]1)c1cccc(C)c1 | 0.014 |

C10H13Cl (±0.009 eV)

| isomer | enthalpy above the lowest of these (eV) |
| --- | --- |
| C=CC[C@@H]1C=C[C@H](CCl)C=C1 | 0.000 |
| C=CC[C@@H]1C=C[C@@H](CCl)C=C1 | 0.002 |

C10H10F3N3O3S (±0.013 eV)

| isomer | enthalpy above the lowest of these (eV) |
| --- | --- |
| CC(C)CO/C(C#Cc1nc(OC(F)(F)F)ns1)=N/O | 0.000 |
| CC(C)CO/C(C#Cc1nc(OC(F)(F)F)ns1)=N\O | 0.061 |

C6H9NO2 (±0.018 eV)

| isomer | enthalpy above the lowest of these (eV) |
| --- | --- |
| C=CCN/C=C\C(=O)O | 0.000 |
| C=CN[C@H](C=C)C(=O)O | 0.405 |
| N#CCCO/C=C/CO | 1.100 |
| C=C[C@H](C=O)N/C=C\O | 1.449 |

C10H11N3O2 (±0.03 eV)

| isomer | enthalpy above the lowest of these (eV) |
| --- | --- |
| N#Cc1c[nH]c(C(=O)OC2CCCC2)n1 | 0.000 |
| COc1ccccc1[C@H](O)c1nnc[nH]1 | 0.986 |

C15H19NOS (±0.03 eV)

| isomer | enthalpy above the lowest of these (eV) |
| --- | --- |
| O=C(N[C@H]1CCCSC1)c1ccc2c(c1)CCC2 | 0.000 |
| O=C(NC1CCCC1)[C@H]1CCSc2ccccc21 | 0.121 |
| O=C(Nc1ccccc1)[C@H]1CS[C@@H]2CCC[C@H]2C1 | 0.239 |
| O=C(Cc1ccccc1)N1CC[C@H]2CSCC[C@H]21 | 0.381 |
| CC(=O)Nc1cc(S)cc(/C=C/C2CCCC2)c1 | 0.801 |
| C(=N\c1ccccc1)/[C@H]1CC[C@H]2CCSCO[C@@H]21 | 1.753 |

C2H4N2O2 (±0.013 eV)

| isomer | enthalpy above the lowest of these (eV) |
| --- | --- |
| CC(=N)[N+](=O)[O-] | 0.000 |
| N=CC[N+](=O)[O-] | 0.335 |
| O=[N+]([O-])[C@H]1CN1 | 0.917 |
| O=[N+]([O-])N1CC1 | 1.618 |